## Geometry, computed (gas phase, Å, at the energy minimum)

### CP(C)c1ccncc1C(=O)O, C8H10NO2P

22
CP(C)c1ccncc1C(=O)O
C 1.5002 1.9120 -1.3936
P 1.3624 0.9214 0.1495
C 0.3737 2.1298 1.1223
C 0.0458 -0.2780 -0.3276
C -0.4915 -0.3003 -1.6158
C -1.4309 -1.2601 -1.9717
N -1.8752 -2.2129 -1.1510
C -1.3543 -2.2184 0.0746
C -0.4111 -1.2960 0.5328
C 0.0984 -1.4136 1.9165
O 0.7492 -0.5711 2.4852
O -0.2307 -2.5802 2.5065
H 0.5570 2.3472 -1.7259
H 1.9351 1.3204 -2.1979
H 2.1932 2.7246 -1.1735
H 0.9980 3.0065 1.2948
H 0.1045 1.7010 2.0821
H -0.5232 2.4362 0.5837
H -0.1937 0.4258 -2.3557
H -1.8492 -1.2601 -2.9704
H -1.7026 -2.9950 0.7404
H 0.1449 -2.5392 3.3947

Rotational constants (GHz): 1.052, 0.797, 0.489

### c1nc2c(s1)CCNC2, C6H8N2S

17
c1nc2c(s1)CCNC2
C -1.9449 1.1029 1.8976
N -1.9468 1.1881 0.6003
C -0.8639 0.5128 0.0861
C -0.0341 -0.0734 0.9954
S -0.6369 0.2117 2.5792
C 1.2055 -0.8292 0.6349
C 1.5527 -0.5075 -0.8245
N 0.4106 -0.5606 -1.7291
C -0.6033 0.4341 -1.3894
H -2.6974 1.5477 2.5293
H 1.0440 -1.9036 0.7531
H 2.0368 -0.5570 1.2875
H 1.9640 0.5023 -0.8803
H 2.3184 -1.1929 -1.1851
H -0.0050 -1.4831 -1.6861
H -0.2733 1.4105 -1.7530
H -1.5265 0.1973 -1.9159

Rotational constants (GHz): 2.894, 1.238, 0.897

### C#CCC(=N)OCP(C)C, C7H12NOP

22
C#CCC(=N)OCP(C)C
C 2.7650 -2.4437 -3.0103
C 1.9441 -2.1140 -2.1930
C 0.9629 -1.6713 -1.2117
C 0.9139 -0.1664 -1.0560
N 1.5757 0.7169 -1.6715
O 0.0065 0.1412 -0.1090
C -0.1636 1.5412 0.1573
P -1.3371 1.8259 1.5424
C -2.7375 0.7751 0.9932
C -0.5945 0.7200 2.8045
H 3.4852 -2.7476 -3.7286
H 1.1778 -2.1059 -0.2349
H -0.0341 -2.0142 -1.4915
H 2.2022 0.2724 -2.3359
H -0.5271 2.0392 -0.7428
H 0.8021 1.9856 0.4015
H -3.2169 1.2289 0.1265
H -3.4735 0.7276 1.7948
H -2.4164 -0.2341 0.7399
H -0.4438 -0.2898 2.4256
H 0.3620 1.1292 3.1280
H -1.2529 0.6839 3.6716

Rotational constants (GHz): 2.926, 0.462, 0.448

### C=C[C@H](OC/C=C\C(C)(C)C)c1ccc(N)cc1, C16H23NO

41
C=C[C@H](OC/C=C\C(C)(C)C)c1ccc(N)cc1
C -0.6553 -2.3185 4.1255
C -0.4377 -1.1184 3.5933
C -0.5693 -0.7882 2.1358
O -1.0069 -1.9510 1.4568
C -1.1896 -1.7620 0.0575
C -2.2562 -0.7456 -0.2229
C -2.3195 0.2392 -1.1268
C -1.3933 0.7171 -2.2205
C -1.1134 2.2045 -1.9757
C -0.0618 -0.0174 -2.3403
C -2.1541 0.5746 -3.5448
C 0.7356 -0.2536 1.5853
C 0.8712 1.0826 1.2300
C 2.0706 1.5765 0.7281
C 3.1639 0.7282 0.5612
N 4.3521 1.1966 -0.0060
C 3.0290 -0.6200 0.9105
C 1.8339 -1.0979 1.4232
H -0.5296 -2.4814 5.1859
H -0.9637 -3.1503 3.5103
H -0.1261 -0.2882 4.2165
H -1.3193 0.0064 2.0262
H -1.5071 -2.7392 -0.3079
H -0.2412 -1.5144 -0.4096
H -3.1201 -0.8603 0.4259
H -3.2420 0.8163 -1.1083
H -0.5460 2.3427 -1.0555
H -0.5333 2.6195 -2.8014
H -2.0432 2.7693 -1.8953
H -0.2065 -1.0795 -2.5380
H 0.5480 0.0983 -1.4446
H 0.4984 0.4015 -3.1780
H -1.5589 0.9773 -4.3659
H -2.3686 -0.4731 -3.7565
H -3.1005 1.1157 -3.5125
H 0.0241 1.7494 1.3377
H 2.1553 2.6197 0.4506
H 4.5027 2.1842 0.1157
H 5.1683 0.6710 0.2591
H 3.8690 -1.2901 0.7785
H 1.7413 -2.1411 1.6967

Rotational constants (GHz): 0.452, 0.348, 0.226